Geometry (calculated, gas phase, Å, at the energy minimum)

**CC(=O)C(=N)CC1CCC1, C8H13NO**

23
CC(=O)C(=N)CC1CCC1 C8H13NO
C 0.092 -3.672 1.326
C 0.537 -2.244 1.447
O 1.426 -1.891 2.194
C -0.166 -1.210 0.594
N -1.094 -1.633 -0.171
C 0.311 0.209 0.749
C -0.361 1.199 -0.172
C 0.158 2.655 -0.172
C -0.069 2.693 -1.698
C -0.053 1.150 -1.690
H 0.698 -4.288 1.983
H -0.961 -3.754 1.586
H 0.182 -4.004 0.293
H -1.501 -0.864 -0.701
H 1.392 0.220 0.589
H 0.178 0.497 1.795
H -1.443 1.204 -0.013
H 1.221 2.681 0.070
H -0.366 3.381 0.446
H -1.059 3.075 -1.941
H 0.669 3.206 -2.310
H 0.953 0.763 -1.858
H -0.744 0.627 -2.348

Rotational constants (GHz): 3.392, 0.640, 0.572

**O=C(OO)c1ccccc1, C7H6O3**

16
O=C(OO)c1ccccc1 C7H6O3
O 2.608 0.747 -0.005
C 1.539 0.732 0.561
O 1.371 1.298 1.772
O 2.604 1.872 2.227
C 0.294 0.119 0.053
C -0.903 0.177 0.768
C -2.041 -0.422 0.243
C -1.984 -1.075 -0.984
C -0.789 -1.131 -1.694
C 0.352 -0.533 -1.178
H 3.185 1.651 1.467
H -0.940 0.685 1.719
H -2.971 -0.378 0.792
H -2.872 -1.541 -1.387
H -0.747 -1.638 -2.646
H 1.292 -0.562 -1.710

Rotational constants (GHz): 3.671, 0.834, 0.680

**OC[C@@H]1C[C@@H]2CCCO[C@]2(S)O1, C8H14O3S**

26
OC[C@@H]1C[C@@H]2CCCO[C@]2(S)O1 C8H14O3S
O -1.865 1.964 -0.364
C -1.018 2.617 0.554
C 0.173 1.771 0.957
C 0.961 1.185 -0.216
C 1.216 -0.264 0.201
C 1.411 -1.260 -0.938
C 0.112 -1.497 -1.699
C -0.996 -1.840 -0.725
O -1.166 -0.801 0.242
C -0.030 -0.541 1.043
S 0.270 -1.887 2.232
O -0.306 0.637 1.722
H -1.973 1.054 -0.059
H -1.562 2.900 1.460
H -0.664 3.529 0.071
H 0.811 2.347 1.629
H 0.355 1.228 -1.119
H 1.888 1.726 -0.390
H 2.073 -0.296 0.876
H 2.195 -0.901 -1.605
H 1.756 -2.210 -0.522
H -0.174 -0.612 -2.270
H 0.235 -2.317 -2.408
H -0.780 -2.778 -0.206
H -1.960 -1.926 -1.219
H -0.962 -1.829 2.752

Rotational constants (GHz): 1.144, 0.765, 0.646

**OC[C@@H]1C[C@H]2CCCO[C@@]2(S)O1, C8H14O3S**

26
OC[C@@H]1C[C@H]2CCCO[C@@]2(S)O1 C8H14O3S
O -0.581 1.904 -2.710
C -1.675 1.060 -2.410
C -1.382 0.191 -1.208
C -0.984 0.969 0.054
C 0.504 0.662 0.242
C 1.003 0.626 1.683
C 0.458 -0.588 2.427
C 0.718 -1.841 1.616
O 0.125 -1.744 0.322
C 0.612 -0.691 -0.467
S 2.316 -0.985 -1.044
O -0.232 -0.604 -1.568
H 0.171 1.324 -2.861
H -1.924 0.424 -3.264
H -2.527 1.705 -2.201
H -2.223 -0.480 -1.019
H -1.563 0.627 0.910
H -1.149 2.037 -0.074
H 1.085 1.380 -0.338
H 2.095 0.576 1.675
H 0.730 1.552 2.189
H 0.935 -0.681 3.403
H -0.615 -0.490 2.598
H 1.793 -2.014 1.510
H 0.265 -2.719 2.070
H 2.044 -2.200 -1.534

Rotational constants (GHz): 1.281, 0.689, 0.575

**OC[C@@H]1C[C@H]2CCCO[C@]2(S)O1, C8H14O3S**

26
OC[C@@H]1C[C@H]2CCCO[C@]2(S)O1 C8H14O3S
O 0.499 2.931 -1.063
C 1.124 2.095 -2.017
C 0.920 0.632 -1.699
C -0.562 0.204 -1.557
C -0.681 -0.016 -0.059
C -1.704 -0.909 0.609
C -1.394 -0.831 2.111
C 0.072 -1.117 2.425
O 0.994 -0.341 1.642
C 0.726 -0.461 0.293
S 1.029 -2.209 -0.315
O 1.548 0.410 -0.410
H 0.903 2.720 -0.216
H 0.674 2.324 -2.982
H 2.195 2.304 -2.077
H 1.435 0.016 -2.439
H -0.751 -0.710 -2.117
H -1.231 0.986 -1.910
H -0.750 0.971 0.408
H -1.624 -1.936 0.246
H -2.721 -0.570 0.413
H -2.002 -1.538 2.677
H -1.644 0.171 2.464
H 0.303 -0.862 3.456
H 0.291 -2.175 2.265
H 2.350 -2.087 -0.146

Rotational constants (GHz): 1.311, 0.668, 0.592

**BrCBr, CH2Br2**

5
BrCBr CH2Br2
Br -0.793 1.597 -0.394
C 0.116 -0.074 -0.123
Br -0.307 -0.891 1.564
H -0.194 -0.751 -0.907
H 1.179 0.119 -0.141

Rotational constants (GHz): 26.278, 1.243, 1.196